Molecules relaxed and distorted, calculated positions (Å). Atoms in the order of the SMILES, hydrogens last

## CS[C@H]1CCC=C[C@H]1[C@H]1CO1

237.3 kcal/mol higher:
atom  x (Å)   y (Å)   z (Å)
C1    -2.801  -1.566  -0.856
S2    -1.623  -1.476  0.388
C3    -0.276  -0.248  -0.472
C4    -0.854  0.890   -0.834
C5    0.279   1.639   -1.817
C6    1.629   1.645   -1.115
C7    1.860   0.670   -0.250
C8    0.897   -0.382  0.394
C9    0.973   0.014   1.812
C10   0.689   -1.181  2.864
O11   1.939   -0.192  2.826
H12   -3.090  -0.852  -1.371
H13   -3.392  -2.342  -0.785
H14   -2.031  -2.117  -1.879
H15   0.112   -0.788  -1.291
H16   -1.691  1.183   -1.071
H17   -0.984  1.515   0.461
H18   0.069   3.149   -1.601
H19   0.153   1.260   -2.737
H20   2.416   2.334   -1.433
H21   3.014   0.676   0.250
H22   1.481   -1.179  0.246
H23   0.316   0.938   2.095
H24   0.789   -2.161  2.774
H25   0.216   -0.864  3.885

Relaxed:
atom  x (Å)   y (Å)   z (Å)
C1    -2.616  -1.716  -0.985
S2    -1.520  -1.389  0.404
C3    -0.279  -0.367  -0.440
C4    -0.773  1.040   -0.759
C5    0.251   1.769   -1.624
C6    1.642   1.603   -1.088
C7    1.976   0.676   -0.187
C8    1.009   -0.323  0.391
C9    0.768   -0.010  1.849
C10   0.681   -1.069  2.851
O11   1.873   -0.285  2.713
H12   -3.052  -0.799  -1.377
H13   -3.418  -2.350  -0.612
H14   -2.087  -2.243  -1.777
H15   -0.043  -0.876  -1.380
H16   -1.736  1.000   -1.268
H17   -0.927  1.583   0.175
H18   0.004   2.831   -1.681
H19   0.208   1.393   -2.651
H20   2.406   2.276   -1.458
H21   2.991   0.626   0.186
H22   1.472   -1.313  0.365
H23   0.277   0.935   2.061
H24   0.772   -2.098  2.529
H25   0.124   -0.898  3.763

## C=C(/C=C\[S@](C)=O)c1ccccc1

261.9 kcal/mol higher:
atom  x (Å)   y (Å)   z (Å)
C1    -0.510  -1.426  -0.864
C2    -0.346  -0.536  0.063
C3    0.648   -0.586  1.276
C4    1.884   -0.849  1.066
S5    2.970   -1.044  -0.468
C6    3.290   -2.921  0.083
O7    4.111   -0.259  -0.385
C8    -1.144  0.658   -0.106
C9    -2.460  0.523   -0.466
C10   -3.461  1.451   -0.612
C11   -2.908  3.121   -0.158
C12   -1.586  3.168   0.255
C13   -0.967  2.002   0.232
H14   0.169   -2.379  -0.456
H15   -1.012  -1.469  -1.736
H16   0.220   -0.270  2.215
H17   2.712   -0.760  1.790
H18   2.513   -3.345  -0.171
H19   3.822   -2.736  0.777
H20   3.798   -3.113  -0.919
H21   -2.714  -0.470  -0.882
H22   -4.420  1.689   -1.182
H23   -3.447  3.809   -0.262
H24   -1.437  3.971   0.482
H25   0.322   2.177   0.733

Relaxed:
atom  x (Å)   y (Å)   z (Å)
C1    -0.364  -1.515  -0.828
C2    -0.313  -0.492  0.038
C3    0.654   -0.477  1.146
C4    1.952   -0.793  1.062
S5    2.845   -1.076  -0.448
C6    3.237   -2.804  -0.114
O7    4.120   -0.340  -0.282
C8    -1.221  0.674   -0.065
C9    -2.523  0.539   -0.555
C10   -3.354  1.645   -0.668
C11   -2.900  2.904   -0.285
C12   -1.611  3.048   0.214
C13   -0.779  1.940   0.327
H14   0.256   -2.389  -0.697
H15   -1.039  -1.504  -1.672
H16   0.276   -0.155  2.111
H17   2.612   -0.743  1.921
H18   2.325   -3.399  -0.087
H19   3.766   -2.856  0.834
H20   3.884   -3.134  -0.923
H21   -2.891  -0.441  -0.829
H22   -4.360  1.524   -1.045
H23   -3.549  3.764   -0.370
H24   -1.251  4.022   0.512
H25   0.228   2.061   0.702